Enthalpies of homolysis, computed (isolated molecules, 298.15 K, ±0.5 kcal/mol)

N#Cc1cc(S)no1

bond: radicals formed; enthalpy of homolysis (kcal/mol)
- C-C: [C]#N + Sc1c[c]on1; 133.5
- C-S: N#Cc1c[c]no1 + sulfanyl radical ([SH]); 92.5
- C-H: N#Cc1[c]c(S)no1 + hydrogen atom ([H]); 122.9
- S-H: N#Cc1cc([S])no1 + hydrogen atom ([H]); 85.5

CC([SiH3])=NO

- C-C: methyl radical ([CH3]) + ON=[C][SiH3]; 89.6
- C-Si: C[C]=NO + [SiH3]; 89.4
- N-O: CC(=[N])[SiH3] + hydroxyl radical ([OH]); 59.3
- C-H: [CH2]C([SiH3])=NO + hydrogen atom ([H]); 87.7
- Si-H: CC([SiH2])=NO + hydrogen atom ([H]); 90.5
- O-H: CC([SiH3])=N[O] + hydrogen atom ([H]); 83.5

NC1CCCCC1Cl

- C-N: amino radical ([NH2]) + ClC1[CH]CCCC1; 86.7
- C-Cl: NC1[CH]CCCC1 + chlorine atom ([Cl]); 87.7
- N-H: [NH]C1CCCCC1Cl + hydrogen atom ([H]); 101.4
- C-H: N[C]1CCCCC1Cl + hydrogen atom ([H]); 89.6
- C-H: NC1[CH]CCCC1Cl + hydrogen atom ([H]); 99.6
- C-H: NC1C[CH]CCC1Cl + hydrogen atom ([H]); 99.3
- C-H: NC1CC[CH]CC1Cl + hydrogen atom ([H]); 99.3
- C-H: NC1CCC[CH]C1Cl + hydrogen atom ([H]); 98.9
- C-H: NC1CCCC[C]1Cl + hydrogen atom ([H]); 97.7

2-phosphonofuran (O=P(O)(O)c1ccco1)

- O-P: O=[P](O)c1ccco1 + hydroxyl radical ([OH]); 120.9
- C-P: O=[P](O)O + [c]1ccco1; 108.6
- O-H: [O]P(=O)(O)c1ccco1 + hydrogen atom ([H]); 112.6
- C-H: O=P(O)(O)c1[c]cco1 + hydrogen atom ([H]); 121.1
- C-H: O=P(O)(O)c1c[c]co1 + hydrogen atom ([H]); 120.3
- C-H: O=P(O)(O)c1cc[c]o1 + hydrogen atom ([H]); 119.7